Electron affinities of radicals (calculated, gas phase, 298.15 K, ±0.5 kcal/mol):

| radical | anion | electron affinity (kcal/mol) |
| --- | --- | --- |
| [CH2]C(=O)OCOC(=O)C=CSC | [CH2-]C(=O)OCOC(=O)C=CSC | 52.0 |
| CSCOC(=O)C=CCC[O] | CSCOC(=O)C=CCC[O-] | 54.9 |
| CSCOC(=O)C=Cc1ccc([NH])cc1 | CSCOC(=O)C=Cc1ccc([NH-])cc1 | 56.8 |